Electron affinities of radicals (computed, gas phase, 298.15 K, machine-learned potential, ±0.5 kcal/mol)

radical           anion              electron affinity (kcal/mol)
C=CCOCC=C[CH]C#N  C=CCOCC=C[CH-]C#N  44.0